Dissociation curves, calculated (isolated molecules, molecules kept rigid in the shapes that they have in contact, zero with the same shapes far apart, ±0.4 kJ/mol)

**C[SiH2]C1CC1 and N#Cc1ccccc1, Si···N**

distance (Å),interaction energy (kJ/mol)
3.24,-13
3.44,-18
3.64,-19
3.84,-18
4.04,-17
4.34,-14
4.64,-11
5.14,-7
5.64,-4
6.64,-2
7.64,-1
9.64,0

**N=C/C=C/CN and S, N···S**

distance (Å),interaction energy (kJ/mol)
3.05,-9
3.25,-17
3.45,-19
3.65,-18
3.85,-16
4.15,-12
4.45,-9
4.95,-5
5.45,-3
6.45,-2
7.45,-1
9.45,0

**[C-]#[N+]CCC and NC=O, C···H**

distance (Å),interaction energy (kJ/mol)
1.84,-14
2.04,-23
2.24,-25
2.44,-24
2.64,-22
2.94,-18
3.24,-14
3.74,-10
4.24,-7
5.24,-4
6.24,-3
8.24,-1

**CBr and Nc1ccccc1, Br···N**

distance (Å),interaction energy (kJ/mol)
3.24,-12
3.44,-18
3.64,-20
3.84,-19
4.04,-17
4.34,-13
4.64,-10
5.14,-7
5.64,-4
6.64,-2
7.64,-1
9.64,0

**C/N=C/N(C)C and N#Cc1ccccc1, C···C**

distance (Å),interaction energy (kJ/mol)
2.91,-12
3.11,-23
3.31,-26
3.51,-24
3.71,-22
4.01,-17
4.31,-13
4.81,-8
5.31,-5
6.31,-2
7.31,-1
9.31,-1

**Oc1cnco1 and CN, H···N**

distance (Å),interaction energy (kJ/mol)
1.30,-19
1.50,-53
1.70,-61
1.90,-57
2.10,-49
2.40,-36
2.70,-26
3.20,-15
3.70,-9
4.70,-4
5.70,-2
7.70,-1